Tautomeric equilibria (computed, isolated molecules, 298.15 K, ±0.03 eV)

tautomer A	tautomer B	ΔH (A to B) (eV)	ΔG (A to B) (eV)	B at equilibrium (%)
C#CC1CNCC2CCCC12C(N)=O	C#CC1CNCC2CCCC12C(=N)O	0.694	0.705	<1
C#CC1CSC([N+](=O)[O-])SCC1[Si](C)(C)C	C#CC1CSC(=[N+]([O-])O)SCC1[Si](C)(C)C	0.445	0.443	<1